Acidities, computed (isolated molecules, 298.15 K, ±2 kJ/mol):

COP(=O)(OC)OCC(N)=O:

| ion formed | atom | deprotonation enthalpy (kJ/mol) |
| --- | --- | --- |
| COP(=O)(OC)OCC([NH-])=O | N | 1472 |
| COP(=O)(OC)O[CH-]C(N)=O | C | 1534 |

CC(=O)Oc1cccc(S(=O)(=O)NCC=O)c1:

| ion formed | atom | deprotonation enthalpy (kJ/mol) |
| --- | --- | --- |
| CC(=O)Oc1cccc(S(=O)(=O)[N-]CC=O)c1 | N | 1408 |
| CC(=O)Oc1cccc(S(=O)(=O)N[CH-]C=O)c1 | C | 1421 |
| [CH2-]C(=O)Oc1cccc(S(=O)(=O)NCC=O)c1 | C | 1477 |

CC(=O)SCN(C)C:

| ion formed | atom | deprotonation enthalpy (kJ/mol) |
| --- | --- | --- |
| [CH2-]C(=O)SCN(C)C | C | 1504 |

CC=CC(C)=O:

| ion formed | atom | deprotonation enthalpy (kJ/mol) |
| --- | --- | --- |
| [CH2-]C(=O)C=CC | C | 1531 |